Reaction enthalpies from bond strengths (computed, isolated molecules, 298.15 K, bond dissociation enthalpies in kJ/mol, ±1.8 kJ/mol)

CCCCN + Cl (hydrogen chloride) -> CC(Cl)CCN + [H][H] (hydrogen)
Broken: C-H in CCCCN 411, Cl-H in Cl (hydrogen chloride) 431
Formed: C-Cl in CC(Cl)CCN 360, H-H in [H][H] (hydrogen) 435
ΔH = 842 - 795 = 47 kJ/mol